## Conformers (calculated, isolated molecules, atoms numbered as in the SMILES, hydrogens last, machine-learned potential, ±0.4 kJ/mol)

### C=C[C@@H](NC(F)F)[C@H]1CCCC[C@@H]1Cl

conformer,shape,relative energy (kJ/mol)
1,C1-C2-C3-N4 128°; C2-C3-N4-C5 -76°; C3-N4-C5-F6 74°; C2-C3-C8-C9 145°; C3 on C8 equatorial; Cl14 on C13 equatorial,0.0
2,C1-C2-C3-N4 119°; C2-C3-N4-C5 -64°; C3-N4-C5-F6 82°; C2-C3-C8-C9 54°; C3 on C8 axial; Cl14 on C13 axial,0.7
3,C1-C2-C3-N4 -14°; C2-C3-N4-C5 -73°; C3-N4-C5-F6 168°; C2-C3-C8-C9 49°; C3 on C8 axial; Cl14 on C13 axial,6.8
4,C1-C2-C3-N4 126°; C2-C3-N4-C5 -63°; C3-N4-C5-F6 178°; C2-C3-C8-C9 165°; C3 on C8 axial; Cl14 on C13 axial,11.2
5,C1-C2-C3-N4 98°; C2-C3-N4-C5 59°; C3-N4-C5-F6 72°; C2-C3-C8-C9 61°; C3 on C8 axial; Cl14 on C13 axial,12.4

### C=C[C@@H](NC(F)F)[C@H]1CCCC[C@H]1Cl

conformer,shape,relative energy (kJ/mol)
1,C1-C2-C3-N4 112°; C2-C3-N4-C5 -70°; C3-N4-C5-F6 -74°; C2-C3-C8-C9 54°; C3 on C8 equatorial; Cl14 on C13 axial,0.0
2,C1-C2-C3-N4 114°; C2-C3-N4-C5 57°; C3-N4-C5-F6 47°; C2-C3-C8-C9 69°; C3 on C8 equatorial; Cl14 on C13 axial,0.2
3,C1-C2-C3-N4 -11°; C2-C3-N4-C5 -75°; C3-N4-C5-F6 163°; C2-C3-C8-C9 45°; C3 on C8 equatorial; Cl14 on C13 axial,3.8
4,C1-C2-C3-N4 107°; C2-C3-N4-C5 -137°; C3-N4-C5-F6 54°; C2-C3-C8-C9 -48°; C3 on C8 equatorial; Cl14 on C13 axial,8.6
5,C1-C2-C3-N4 -7°; C2-C3-N4-C5 -75°; C3-N4-C5-F6 163°; C2-C3-C8-C9 -45°; C3 on C8 equatorial; Cl14 on C13 axial,13.2

### C=C[C@@H](NC1(C=C)CCC1)[C@@H]1C[C@@H](C(=O)OC)c2nn[nH]c21

conformer,shape,relative energy (kJ/mol)
1,C1-C2-C3-N4 129°; C2-C3-N4-C5 -70°; C3-N4-C5-C6 -52°; N4-C5-C6-C7 122°; C2-C3-C11-C12 177°,0.0
2,C1-C2-C3-N4 130°; C2-C3-N4-C5 -65°; C3-N4-C5-C6 80°; N4-C5-C6-C7 74°; C2-C3-C11-C12 60°,3.7
3,C1-C2-C3-N4 121°; C2-C3-N4-C5 -102°; C3-N4-C5-C6 -75°; N4-C5-C6-C7 125°; C2-C3-C11-C12 -67°,6.8
4,C1-C2-C3-N4 128°; C2-C3-N4-C5 -61°; C3-N4-C5-C6 95°; N4-C5-C6-C7 19°; C2-C3-C11-C12 178°,6.9
5,C1-C2-C3-N4 134°; C2-C3-N4-C5 -79°; C3-N4-C5-C6 71°; N4-C5-C6-C7 116°; C2-C3-C11-C12 175°,10.0

### C=C[C@@H](NC1(C=C)CCC1)[C@@H]1C[C@H](C(=O)OC)c2nn[nH]c21

conformer,shape,relative energy (kJ/mol)
1,C1-C2-C3-N4 0°; C2-C3-N4-C5 -133°; C3-N4-C5-C6 53°; N4-C5-C6-C7 -137°; C2-C3-C11-C12 -71°; hydrogen bond N4-H···O15 2.09 Å,0.0
2,C1-C2-C3-N4 116°; C2-C3-N4-C5 -147°; C3-N4-C5-C6 -77°; N4-C5-C6-C7 135°; C2-C3-C11-C12 55°,1.3
3,C1-C2-C3-N4 129°; C2-C3-N4-C5 -69°; C3-N4-C5-C6 -52°; N4-C5-C6-C7 124°; C2-C3-C11-C12 178°,2.3
4,C1-C2-C3-N4 -9°; C2-C3-N4-C5 -110°; C3-N4-C5-C6 -66°; N4-C5-C6-C7 116°; C2-C3-C11-C12 -70°,4.4
5,C1-C2-C3-N4 126°; C2-C3-N4-C5 -105°; C3-N4-C5-C6 -65°; N4-C5-C6-C7 119°; C2-C3-C11-C12 -73°; hydrogen bond N4-H···O15 2.14 Å,5.8

### C=C[C@@H](NC1(C=C)CCC1)[C@H]1C[C@H](C(=O)OC)c2nn[nH]c21

conformer,shape,relative energy (kJ/mol)
1,C1-C2-C3-N4 124°; C2-C3-N4-C5 -90°; C3-N4-C5-C6 53°; N4-C5-C6-C7 -123°; C2-C3-C11-C12 63°,0.0
2,C1-C2-C3-N4 -2°; C2-C3-N4-C5 -86°; C3-N4-C5-C6 168°; N4-C5-C6-C7 -129°; C2-C3-C11-C12 174°,2.2
3,C1-C2-C3-N4 -12°; C2-C3-N4-C5 -95°; C3-N4-C5-C6 -75°; N4-C5-C6-C7 120°; C2-C3-C11-C12 175°,6.3
4,C1-C2-C3-N4 130°; C2-C3-N4-C5 -78°; C3-N4-C5-C6 73°; N4-C5-C6-C7 117°; C2-C3-C11-C12 61°,6.5
5,C1-C2-C3-N4 132°; C2-C3-N4-C5 -82°; C3-N4-C5-C6 -50°; N4-C5-C6-C7 116°; C2-C3-C11-C12 164°,11.1

### C=C[C@@H](N[C@@H]1CC[C@@H](O)[C@@H](CCN)C1)c1ccccc1C(F)(F)F

conformer,shape,relative energy (kJ/mol)
1,C1-C2-C3-N4 117°; C2-C3-N4-C5 -177°; C3-N4-C5-C6 176°; C7-C8-O9-H36 -172°; C8-C10-C11-C12 -180°; N4 on C5 axial; O9 on C8 axial; C11 on C10 equatorial,0.0
2,C1-C2-C3-N4 4°; C2-C3-N4-C5 69°; C3-N4-C5-C6 -146°; C7-C8-O9-H36 -179°; C8-C10-C11-C12 -164°; N4 on C5 axial; O9 on C8 axial; C11 on C10 equatorial,3.9
3,C1-C2-C3-N4 -11°; C2-C3-N4-C5 -80°; C3-N4-C5-C6 -75°; C7-C8-O9-H36 150°; C8-C10-C11-C12 37°; hydrogen bond O9-H···N13 1.89 Å,7.3
4,C1-C2-C3-N4 -142°; C2-C3-N4-C5 -175°; C3-N4-C5-C6 -176°; C7-C8-O9-H36 -52°; C8-C10-C11-C12 76°; N4 on C5 axial; O9 on C8 axial; C11 on C10 equatorial,9.0
5,C1-C2-C3-N4 124°; C2-C3-N4-C5 -59°; C3-N4-C5-C6 -63°; C7-C8-O9-H36 -165°; C8-C10-C11-C12 -56°; hydrogen bond O9-H···N13 1.91 Å,14.7